Computed proton affinities (gas phase, 298.15 K, ±2 kJ/mol)

CC(=O)NCCCCCCc1ccccc1:

{"ion_formed": "CC(=[OH+])NCCCCCCc1ccccc1", "atom": "O", "proton_affinity_kj_per_mol": 937}

BrN1CCC(c2ccccc2)C1:

{"ion_formed": "Br[NH+]1CCC(c2ccccc2)C1", "atom": "N", "proton_affinity_kj_per_mol": 906}